# Calculated conformers (gas phase, atoms numbered as in the SMILES, hydrogens last, ±0.1 kcal/mol)

## CCO[C@H]1C[C@H](C(C)=O)[C@H]2CNC[C@@H]3OCOC[C@]312

conformer	shape	energy above the lowest (kcal/mol)
1	C1-C2-O3-C4 179°; C2-O3-C4-C5 149°; C5-C6-C7-C8 77°; C6 on C10 axial; O15 on C14 equatorial; C18 on C19 axial; C4 on C19 equatorial; C13 on C14 axial; C4 on C19 axial; C10 on C19 equatorial	0.00
2	C1-C2-O3-C4 -86°; C2-O3-C4-C5 142°; C5-C6-C7-C8 83°; C6 on C10 axial; O15 on C14 equatorial; C18 on C19 axial; C4 on C19 equatorial; C13 on C14 axial; C4 on C19 axial; C10 on C19 equatorial	0.19
3	C1-C2-O3-C4 -82°; C2-O3-C4-C5 145°; C5-C6-C7-C8 76°; C6 on C10 axial; O15 on C14 equatorial; C18 on C19 axial; C4 on C19 equatorial; C13 on C14 axial; C4 on C19 axial; C10 on C19 equatorial	1.12
4	C1-C2-O3-C4 168°; C2-O3-C4-C5 141°; C5-C6-C7-C8 -70°; C6 on C10 axial; O15 on C14 equatorial; C18 on C19 axial; C4 on C19 equatorial; C13 on C14 axial; C4 on C19 axial; C10 on C19 equatorial	1.84
5	C1-C2-O3-C4 -81°; C2-O3-C4-C5 146°; C5-C6-C7-C8 168°; C6 on C10 axial; O15 on C14 equatorial; C18 on C19 axial; C4 on C19 equatorial; C13 on C14 axial; C4 on C19 axial; C10 on C19 equatorial	2.06

## CCO[C@H]1C[C@H](C(C)=O)[C@@H]2CNC[C@H]3OCOC[C@]321

conformer	shape	energy above the lowest (kcal/mol)
1	C1-C2-O3-C4 178°; C2-O3-C4-C5 71°; C5-C6-C7-C8 166°; C6 on C10 equatorial; O15 on C14 axial; C18 on C19 equatorial; C4 on C19 axial; C13 on C14 equatorial; C4 on C19 equatorial; C10 on C19 axial	0.00
2	C1-C2-O3-C4 178°; C2-O3-C4-C5 71°; C5-C6-C7-C8 165°; C6 on C10 equatorial; O15 on C14 axial; C18 on C19 equatorial; C4 on C19 axial; C13 on C14 equatorial; C4 on C19 equatorial; C10 on C19 axial	2.47
3	C1-C2-O3-C4 179°; C2-O3-C4-C5 73°; C5-C6-C7-C8 167°	5.83
4	C1-C2-O3-C4 180°; C2-O3-C4-C5 92°; C5-C6-C7-C8 162°	6.42
5	C1-C2-O3-C4 82°; C2-O3-C4-C5 78°; C5-C6-C7-C8 167°	7.03

## CS(=O)(=O)/C=N/C(=O)Cc1ccncc1

conformer	shape	energy above the lowest (kcal/mol)
1	C1-S2-C5-N6 -11°; C5-N6-C7-O8 -87°; N6-C7-C9-C10 -74°; C7-C9-C10-C11 -83°	0.00
2	C1-S2-C5-N6 3°; C5-N6-C7-O8 -52°; N6-C7-C9-C10 -48°; C7-C9-C10-C11 -79°	0.82
3	C1-S2-C5-N6 7°; C5-N6-C7-O8 50°; N6-C7-C9-C10 -79°; C7-C9-C10-C11 -68°	0.93
4	C1-S2-C5-N6 8°; C5-N6-C7-O8 55°; N6-C7-C9-C10 171°; C7-C9-C10-C11 65°	1.20